Computed positions (Å), relaxed molecules. Atoms in the order of the SMILES, hydrogens last

CC(=O)/C=C\C=N\C#N:

15
CC(=O)/C=C\C=N\C#N
C 1.305 2.541 -0.267
C 0.436 1.314 -0.307
O -0.672 1.325 -0.803
C 1.033 0.090 0.304
C 0.427 -1.100 0.469
C -0.938 -1.427 0.092
N -1.345 -2.627 0.333
C -2.610 -2.931 -0.009
N -3.685 -3.291 -0.265
H 1.571 2.775 0.764
H 0.782 3.377 -0.717
H 2.235 2.350 -0.804
H 2.054 0.187 0.649
H 0.972 -1.912 0.932
H -1.562 -0.671 -0.371

CCC/C=N\O:

15
CCC/C=N\O
C 1.672 -1.002 -0.857
C 0.733 0.151 -0.537
C -0.677 -0.344 -0.205
C -1.603 0.785 0.113
N -1.732 1.366 1.243
O -0.883 0.790 2.207
H 2.669 -0.643 -1.108
H 1.760 -1.676 -0.006
H 1.301 -1.581 -1.704
H 0.685 0.838 -1.384
H 1.110 0.721 0.312
H -1.076 -0.902 -1.053
H -0.628 -1.018 0.649
H -2.232 1.212 -0.658
H -1.100 1.300 2.990

C[S@@](=O)[C@@H]1CN=NN1:

15
C[S@@](=O)[C@@H]1CN=NN1
C 1.372 -0.949 1.481
S 0.681 -1.119 -0.169
O -0.142 -2.352 -0.155
C -0.520 0.269 -0.012
C -1.403 0.291 -1.250
N -0.743 1.289 -2.123
N 0.079 1.948 -1.471
N 0.090 1.571 -0.122
H 1.866 0.016 1.588
H 0.569 -1.066 2.206
H 2.102 -1.745 1.599
H -1.064 0.123 0.919
H -2.408 0.652 -1.027
H -1.476 -0.670 -1.753
H 0.995 1.744 0.290

Cc1ccc(C/C(=N\O)OC(F)(F)F)cc1:

26
Cc1ccc(C/C(=N\O)OC(F)(F)F)cc1
C -2.620 3.175 0.535
C -1.528 2.217 0.156
C -0.404 2.060 0.969
C 0.622 1.195 0.614
C 0.550 0.462 -0.571
C 1.654 -0.503 -0.934
C 1.493 -1.791 -0.198
N 2.092 -2.206 0.840
O 3.020 -1.254 1.294
O 0.524 -2.581 -0.774
C 0.071 -3.696 -0.136
F -0.413 -3.431 1.067
F -0.907 -4.178 -0.886
F 1.002 -4.630 -0.019
C -0.570 0.609 -1.382
C -1.595 1.476 -1.021
H -2.842 3.116 1.599
H -2.327 4.203 0.318
H -3.534 2.965 -0.017
H -0.332 2.622 1.892
H 1.483 1.078 1.259
H 2.626 -0.089 -0.683
H 1.627 -0.722 -2.001
H 3.414 -1.710 2.041
H -0.646 0.037 -2.298
H -2.461 1.576 -1.662

C=C[C@@H](CC)C[C@H](C=C)C(=O)O:

28
C=C[C@@H](CC)C[C@H](C=C)C(=O)O
C 2.058 -1.042 1.195
C 1.311 -1.176 0.100
C 0.723 -0.043 -0.686
C 1.139 -0.118 -2.157
C 2.641 0.006 -2.365
C -0.806 -0.043 -0.574
C -1.320 0.215 0.843
C -2.821 0.141 0.893
C -3.497 -0.709 1.661
C -0.910 1.602 1.289
O -0.992 2.597 0.616
O -0.456 1.621 2.558
H 2.444 -1.901 1.725
H 2.297 -0.063 1.591
H 1.083 -2.174 -0.268
H 1.102 0.898 -0.274
H 0.780 -1.063 -2.575
H 0.625 0.678 -2.700
H 3.009 0.948 -1.958
H 2.894 -0.024 -3.424
H 3.177 -0.800 -1.864
H -1.196 -1.006 -0.911
H -1.212 0.726 -1.235
H -0.899 -0.507 1.541
H -3.349 0.832 0.244
H -4.576 -0.735 1.652
H -2.985 -1.400 2.319
H -0.267 2.546 2.760

NC[C@H]1CC[C@H](C(=O)O)CC1:

26
NC[C@H]1CC[C@H](C(=O)O)CC1
N -1.871 -2.573 1.562
C -2.072 -1.602 0.487
C -0.978 -0.545 0.493
C 0.398 -1.150 0.231
C 1.490 -0.087 0.229
C 1.178 1.009 -0.799
C 2.260 2.054 -0.769
O 2.165 3.164 -0.311
O 3.415 1.597 -1.305
C -0.191 1.622 -0.538
C -1.274 0.550 -0.528
H -2.038 -2.134 2.458
H -2.534 -3.331 1.484
H -2.034 -2.142 -0.462
H -3.046 -1.102 0.532
H -0.962 -0.082 1.488
H 0.378 -1.646 -0.746
H 0.611 -1.918 0.973
H 1.558 0.371 1.221
H 2.460 -0.534 0.011
H 1.199 0.551 -1.791
H 4.054 2.314 -1.215
H -0.167 2.135 0.425
H -0.409 2.382 -1.290
H -2.244 1.004 -0.318
H -1.348 0.093 -1.521

CN(C)C(=O)CCC(=O)CO:

24
CN(C)C(=O)CCC(=O)CO
C 2.406 1.822 -0.569
N 1.379 1.430 0.374
C 1.033 2.427 1.362
C 0.721 0.258 0.193
O 0.999 -0.514 -0.717
C -0.388 -0.093 1.174
C -0.988 -1.435 0.796
C -1.665 -1.366 -0.551
O -2.306 -0.396 -0.900
C -1.552 -2.562 -1.457
O -2.327 -2.407 -2.612
H 2.608 0.987 -1.232
H 3.314 2.096 -0.033
H 2.077 2.680 -1.158
H 0.608 3.312 0.883
H 1.927 2.731 1.906
H 0.314 2.043 2.074
H 0.005 -0.121 2.191
H -1.163 0.673 1.139
H -1.750 -1.720 1.525
H -0.227 -2.214 0.782
H -1.865 -3.453 -0.903
H -0.490 -2.674 -1.697
H -2.671 -1.504 -2.569

C=C(C)NC(=O)NC(C)=O:

20
C=C(C)NC(=O)NC(C)=O
C 1.202 2.657 0.952
C 0.180 1.800 1.019
C -1.027 2.021 1.878
N 0.090 0.590 0.307
C 1.005 0.089 -0.551
O 2.061 0.585 -0.879
N 0.651 -1.167 -1.110
C -0.465 -1.936 -0.911
C -0.510 -3.211 -1.708
O -1.374 -1.616 -0.163
H 2.061 2.483 0.328
H 1.153 3.553 1.553
H -1.149 1.206 2.592
H -0.934 2.953 2.427
H -1.931 2.064 1.269
H -0.729 0.007 0.443
H 1.359 -1.503 -1.740
H 0.455 -3.490 -2.119
H -0.881 -4.005 -1.066
H -1.219 -3.080 -2.524